Enthalpies of isomers of C5H10O2 (calculated, isolated molecules, 298.15 K, machine-learned potential, ±1.4 kJ/mol):

| isomer | ΔH relative to the lowest isomer listed (kJ/mol) |
| --- | --- |
| O[C@@H]1CCC[C@@H]1O | 0 |
| C1COCCOC1 | 89 |
| C[C@@H](O)C[C@@H]1CO1 | 103 |